# Bonds broken and formed (calculated, isolated molecules, 298.15 K, bond dissociation enthalpies in kJ/mol, ±2 kJ/mol)

CCC(=O)C(=O)CCC(C)=O + hydrogen peroxide (OO) → CC(=O)CCC(=O)C(=O)CCO + water (O); broken C-H in CCC(=O)C(=O)CCC(C)=O 425, O-O in hydrogen peroxide (OO) 210; formed C-O in CC(=O)CCC(=O)C(=O)CCO 401, H-O in water (O) 496; ΔH 635 - 897 = -262 kJ/mol

CCCC(=O)C(=O)CSC + hydrogen chloride (Cl) → CCCCl + CSCC(=O)C=O; broken C-C in CCCC(=O)C(=O)CSC 352, Cl-H in hydrogen chloride (Cl) 431; formed C-Cl in CCCCl 356, C-H in CSCC(=O)C=O 368; ΔH 783 - 724 = 59 kJ/mol

CCCC(=O)C(=O)Cc1ccc(C)cc1 + water (O) → Cc1ccc(CC(=O)O)cc1 + CCCC=O; broken C-C in CCCC(=O)C(=O)Cc1ccc(C)cc1 315, O-H in water (O) 496; formed C-O in Cc1ccc(CC(=O)O)cc1 455, C-H in CCCC=O 373; ΔH 811 - 828 = -17 kJ/mol